Acidities, computed (isolated molecules, 298.15 K, ±3 kJ/mol):

**COc1cccc2ccc(NC(C)=O)cc12**

ion formed: atom, deprotonation enthalpy (kJ/mol)
- COc1cccc2ccc([N-]C(C)=O)cc12: N, 1453
- [CH2-]C(=O)Nc1ccc2cccc(OC)c2c1: C, 1529

**COc1cccc2ccc(OC(C)=O)cc12**

- [CH2-]C(=O)Oc1ccc2cccc(OC)c2c1: C, 1511

**CS(=O)(=O)c1ccc2cccc(Br)c2c1**

- [CH2-]S(=O)(=O)c1ccc2cccc(Br)c2c1: C, 1502

**CS(=O)(=O)c1ccc2cccc(C#N)c2c1**

- [CH2-]S(=O)(=O)c1ccc2cccc(C#N)c2c1: C, 1490

**CS(=O)(=O)c1ccc2cccc(C(F)(F)F)c2c1**

- [CH2-]S(=O)(=O)c1ccc2cccc(C(F)(F)F)c2c1: C, 1497

**CS(=O)(=O)c1ccc2cccc(C3CC3)c2c1**

- [CH2-]S(=O)(=O)c1ccc2cccc(C3CC3)c2c1: C, 1514

**CS(=O)(=O)c1ccc2cccc(C=O)c2c1**

- [CH2-]S(=O)(=O)c1ccc2cccc(C=O)c2c1: C, 1495

**CS(=O)(=O)c1ccc2cccc(CN)c2c1**

- [CH2-]S(=O)(=O)c1ccc2cccc(CN)c2c1: C, 1511
- CS(=O)(=O)c1ccc2cccc(C[NH-])c2c1: N, 1582